# Electron affinities of radicals (calculated, isolated molecules, 298.15 K, ±2 kJ/mol)

radical: anion, electron affinity (kJ/mol)
[O]Cc1ccc2cc(C=O)oc2c1: O=Cc1cc2ccc(C[O-])cc2o1, 243
O=C1[CH]C(O)CCN1S: O=C1[CH-]C(O)CCN1S, 209
[O]C1CCN(S)C(=O)C1: O=C1CC([O-])CCN1S, 253
O=C1CC(O)CCN1[S]: O=C1CC(O)CCN1[S-], 203